Computed conformers (isolated molecules, atoms numbered as in the SMILES, hydrogens last, ±0.1 kcal/mol)

CS/C=C\CC1CC1

{"conformer": "1", "shape": "C1-S2-C3-C4 -161°; C3-C4-C5-C6 137°; C4-C5-C6-C7 152°", "relative_energy_kcal_per_mol": 0.00}
{"conformer": "2", "shape": "C1-S2-C3-C4 151°; C3-C4-C5-C6 101°; C4-C5-C6-C7 -154°", "relative_energy_kcal_per_mol": 0.00}
{"conformer": "3", "shape": "C1-S2-C3-C4 152°; C3-C4-C5-C6 -116°; C4-C5-C6-C7 151°", "relative_energy_kcal_per_mol": 0.20}
{"conformer": "4", "shape": "C1-S2-C3-C4 179°; C3-C4-C5-C6 114°; C4-C5-C6-C7 153°", "relative_energy_kcal_per_mol": 0.24}
{"conformer": "5", "shape": "C1-S2-C3-C4 176°; C3-C4-C5-C6 -110°; C4-C5-C6-C7 153°", "relative_energy_kcal_per_mol": 0.25}

CS/C=C/CC=O

{"conformer": "1", "shape": "C1-S2-C3-C4 -147°; C3-C4-C5-C6 105°; C4-C5-C6-O7 116°", "relative_energy_kcal_per_mol": 0.00}
{"conformer": "2", "shape": "C1-S2-C3-C4 152°; C3-C4-C5-C6 114°; C4-C5-C6-O7 118°", "relative_energy_kcal_per_mol": 0.24}
{"conformer": "3", "shape": "C1-S2-C3-C4 147°; C3-C4-C5-C6 118°; C4-C5-C6-O7 -128°", "relative_energy_kcal_per_mol": 0.37}
{"conformer": "4", "shape": "C1-S2-C3-C4 147°; C3-C4-C5-C6 -22°; C4-C5-C6-O7 117°", "relative_energy_kcal_per_mol": 0.77}
{"conformer": "5", "shape": "C1-S2-C3-C4 149°; C3-C4-C5-C6 12°; C4-C5-C6-O7 2°", "relative_energy_kcal_per_mol": 1.36}